**Calculated enthalpies of isomers (gas phase, 298.15 K)**

**C7H7FN2O2 (±2 kJ/mol)**

isomer,relative enthalpy (kJ/mol)
CC(=O)Oc1ccnc(CF)n1,0
COc1nc(F)cc(C(C)=O)n1,6
COc1nc(F)cnc1CC=O,67
O=C(NO)Nc1ccc(F)cc1,90
O=C(NF)NOc1ccccc1,337

**C8H10O3 (±2 kJ/mol)**

isomer,relative enthalpy (kJ/mol)
CC#C[C@H](C=O)CCC(=O)O,0
C#CC[C@H](C=O)CCC(=O)O,15
C#CCC[C@H](C=O)OC(C)=O,48

**C7H10FN (±0.8 kJ/mol)**

isomer,relative enthalpy (kJ/mol)
N#C[C@H]1CCC[C@H](F)C1,0
N#C[C@H]1CCC[C@@H](F)C1,3

**C7H10N2O2 (±0.9 kJ/mol)**

isomer,relative enthalpy (kJ/mol)
C/N=C(/CC#N)COC(C)=O,0
C/N=C(\CC#N)COC(C)=O,1

**C7H16BNO3 (±0.9 kJ/mol)**

isomer,relative enthalpy (kJ/mol)
OC[C@H]1CC[C@H](B(O)O)CNC1,0
OC[C@H]1CC[C@@H](B(O)O)CNC1,19

**C5H7NO3S2 (±2 kJ/mol)**

isomer,relative enthalpy (kJ/mol)
CS(=O)(=O)c1csc(CO)n1,0
CS(=O)(=O)c1nc(CO)cs1,10
COc1csc(S(C)(=O)=O)n1,35
CSc1ncc(S(C)(=O)=O)o1,38
CNS(=O)(=O)c1cocc1S,42
CSc1coc(S(C)(=O)=O)n1,61
CSc1cc(S(C)(=O)=O)on1,143

**C5H6F3NO2 (±0.9 kJ/mol)**

isomer,relative enthalpy (kJ/mol)
O=[N+]([O-])C/C=C/CC(F)(F)F,0
O=[N+]([O-])C/C=C\CC(F)(F)F,5

**C7H12O2S (±0.8 kJ/mol)**

isomer,relative enthalpy (kJ/mol)
C=C(/C=C/COC)[S@](C)=O,0
C=C(/C=C\COC)[S@](C)=O,8